Computed conformers (gas phase, atoms numbered as in the SMILES, hydrogens last, ±0.1 kcal/mol):

CS(=O)(=O)[C@H]1C[C@@H]2CCC[C@H]2N[C@H]1C(=O)Oc1nn[nH]n1:

| conformer | shape | ΔE (kcal/mol) |
| --- | --- | --- |
| 1 | C1-S2-C5-C6 158°; N12-C13-C14-O15 20°; C13-C14-O16-C17 -177°; C14-O16-C17-N18 92°; S2 on C5 axial; C8 on C7 equatorial; C10 on C11 equatorial; C14 on C13 equatorial; hydrogen bond N12-H···O4 2.28 Å | 0.00 |
| 2 | C1-S2-C5-C6 149°; N12-C13-C14-O15 -171°; C13-C14-O16-C17 172°; C14-O16-C17-N18 -70°; S2 on C5 axial; C8 on C7 equatorial; C10 on C11 equatorial; C14 on C13 equatorial; hydrogen bond N12-H···O4 2.23 Å | 0.15 |
| 3 | C1-S2-C5-C6 130°; N12-C13-C14-O15 166°; C13-C14-O16-C17 -175°; C14-O16-C17-N18 87°; S2 on C5 axial; C8 on C7 equatorial; C10 on C11 equatorial; C14 on C13 equatorial | 0.26 |
| 4 | C1-S2-C5-C6 135°; N12-C13-C14-O15 173°; C13-C14-O16-C17 178°; C14-O16-C17-N18 -79°; S2 on C5 axial; C8 on C7 equatorial; C10 on C11 equatorial; C14 on C13 equatorial; hydrogen bond N12-H···O4 2.27 Å | 0.41 |

CS(=O)(=O)[C@H]1C[C@H]2CCOOC[C@@]21/C=N/O:

| conformer | shape | ΔE (kcal/mol) |
| --- | --- | --- |
| 1 | C1-S2-C5-C6 -163°; C12-C13-C14-N15 -21°; C14-N15-O16-H31 -177° | 0.00 |
| 2 | C1-S2-C5-C6 -33°; C12-C13-C14-N15 141°; C14-N15-O16-H31 177° | 1.23 |
| 3 | C1-S2-C5-C6 -31°; C12-C13-C14-N15 149°; C14-N15-O16-H31 175° | 1.41 |
| 4 | C1-S2-C5-C6 83°; C12-C13-C14-N15 133°; C14-N15-O16-H31 -177° | 1.86 |
| 5 | C1-S2-C5-C6 76°; C12-C13-C14-N15 -12°; C14-N15-O16-H31 178° | 2.46 |

CS(=O)(=O)[C@H]1C[C@H]2CCOOC[C@@]21/C=N\O:

| conformer | shape | ΔE (kcal/mol) |
| --- | --- | --- |
| 1 | C1-S2-C5-C6 175°; C12-C13-C14-N15 -54°; C14-N15-O16-H31 -178° | 0.00 |
| 2 | C1-S2-C5-C6 -165°; C12-C13-C14-N15 -28°; C14-N15-O16-H31 176° | 0.77 |